Effects of one substituent (computed, isolated molecules, 298.15 K, from a machine-learned potential, ±0.5 kcal/mol)

Bond dissociation enthalpy:

substituent,molecule,product,bond dissociation enthalpy (kcal/mol)
hydroxymethyl,OCc1ccc(CO)[nH]1,OCC1=CC=C(CO)[N]1 + [H],90.3
ethyl,CCc1ccc(CO)[nH]1,CCC1=CC=C(CO)[N]1 + [H],90.7
silyl,OCc1ccc([SiH3])[nH]1,OCC1=CC=C([SiH3])[N]1 + [H],93.2
methylsulfonyl,CS(=O)(=O)c1ccc(CO)[nH]1,CS(=O)(=O)C1=CC=C(CO)[N]1 + [H],96.3
methoxycarbonyl,COC(=O)c1ccc(CO)[nH]1,COC(=O)C1=CC=C(CO)[N]1 + [H],98.7

substituent,molecule,product,bond dissociation enthalpy (kcal/mol)
4-(trifluoromethyl)phenyl,O=C(O)CCC(Br)c1ccc(C(F)(F)F)cc1,[CH2]CC(=O)O + FC(F)(F)c1ccc([CH]Br)cc1,79.2
trimethylsilyl,C[Si](C)(C)C(Br)CCC(=O)O,C[Si](C)(C)[CH]Br + [CH2]CC(=O)O,86.0
isopropyl,CC(C)C(Br)CCC(=O)O,CC(C)[CH]Br + [CH2]CC(=O)O,89.4
methyl,CC(Br)CCC(=O)O,C[CH]Br + [CH2]CC(=O)O,90.2
H,O=C(O)CCCBr,[CH2]CC(=O)O + [CH2]Br,90.7

Proton affinity:

substituent,molecule,product,proton affinity (kcal/mol)
formyl,C=CN1CCN(C=O)CC1,C=C[NH+]1CCN(C=O)CC1,215.1
ethynyl,C#CN1CCN(C=C)CC1,C#CN1CC[NH+](C=C)CC1,216.7
methoxycarbonyl,C=CN1CCN(C(=O)OC)CC1,C=C[NH+]1CCN(C(=O)OC)CC1,219.2
hydroxy,C=CN1CCN(O)CC1,C=C[NH+]1CCN(O)CC1,221.1
carbamoyl,C=CN1CCN(C(N)=O)CC1,C=C[NH+]1CCN(C(N)=O)CC1,221.4